**Reaction thermochemistry (calculated, isolated molecules, 298.15 K, machine-learned potential, ±0.9 kcal/mol)**

reaction: type; ΔH (kcal/mol)
- NC(=O)c1cc(Cl)cc2cc[nH]c12 + hydrogen chloride, Cl → NC(=O)c1cccc2cc[nH]c12 + chlorine, ClCl: reverse of the chlorination of the aromatic ring; 29.0
- NC(=O)c1cccc2cc([N+](=O)[O-])[nH]c12 + water, O → NC(=O)c1cccc2cc[nH]c12 + nitric acid, O[N+](=O)[O-]: reverse of the nitration of the aromatic ring with nitric acid; 28.4
- CC(C)CCCC1CC1 + CCCc1ccccc1 → CC(C)C(CCc1ccccc1)CCC1CC1 + methane, C: reverse of the exchange of groups with methane; -3.1
- CC(C)CCC(CCc1ccccc1)C(C)C → CC(C)C(CCc1ccccc1)CCC1CC1 + hydrogen, [H][H]: reverse of the opening of the three-membered ring with hydrogen; 35.8